# Tautomeric equilibria (computed, isolated molecules, 298.15 K, from a machine-learned potential, ±0.6 kcal/mol)

tautomer A: tautomer B | ΔH (A to B) (kcal/mol) | ΔG (A to B) (kcal/mol) | B at equilibrium (%)
CS(=O)(=O)c1ccc(O)c(CO)c1: CS(=O)(=O)C1=CC(CO)C(=O)C=C1 | 22.1 | 21.5 | <1
NCc1nc2ccc(C3CC3)cc2[nH]1: NCc1nc2cc(C3CC3)ccc2[nH]1 | 0.1 | 0.3 | 39